# Proton affinities of C#CC(C=O)CCC=C (calculated, isolated molecules, 298.15 K, from a machine-learned potential, ±2 kJ/mol)

ion formed: atom; proton affinity (kJ/mol)
- C#CC(C=[OH+])CCC=C: O; 814